# Conformers, calculated (gas phase, atoms numbered as in the SMILES, hydrogens last, from a machine-learned potential, ±0.1 kcal/mol)

## C=CCC/C(C#CC)=N/C

| conformer | shape | ΔE (kcal/mol) |
| --- | --- | --- |
| 1 | C1-C2-C3-C4 -118°; C2-C3-C4-C5 -178°; C3-C4-C5-C6 -68° | 0.00 |
| 2 | C1-C2-C3-C4 119°; C2-C3-C4-C5 177°; C3-C4-C5-C6 -65° | 0.00 |
| 3 | C1-C2-C3-C4 -5°; C2-C3-C4-C5 -67°; C3-C4-C5-C6 -54° | 0.08 |
| 4 | C1-C2-C3-C4 -121°; C2-C3-C4-C5 -62°; C3-C4-C5-C6 -59° | 0.21 |
| 5 | C1-C2-C3-C4 -119°; C2-C3-C4-C5 61°; C3-C4-C5-C6 60° | 0.26 |

## C=CCC/C(C#CC)=N\C

| conformer | shape | ΔE (kcal/mol) |
| --- | --- | --- |
| 1 | C1-C2-C3-C4 -118°; C2-C3-C4-C5 -62°; C3-C4-C5-C6 -68° | 0.00 |
| 2 | C1-C2-C3-C4 110°; C2-C3-C4-C5 -67°; C3-C4-C5-C6 -69° | 0.23 |
| 3 | C1-C2-C3-C4 118°; C2-C3-C4-C5 177°; C3-C4-C5-C6 -80° | 0.24 |
| 4 | C1-C2-C3-C4 -118°; C2-C3-C4-C5 -178°; C3-C4-C5-C6 -82° | 0.44 |
| 5 | C1-C2-C3-C4 -1°; C2-C3-C4-C5 179°; C3-C4-C5-C6 -81° | 0.46 |

## O=[N+]([O-])[C@H]1N[C@@H]1C(F)(F)F

| conformer | shape | ΔE (kcal/mol) |
| --- | --- | --- |
| 1 | O1-N2-C4-N5 -20°; N5-C6-C7-F8 -162° | 0.00 |
| 2 | O1-N2-C4-N5 -41°; N5-C6-C7-F8 -158° | 2.21 |

13
O=[N+]([O-])[C@H]1N[C@@H]1C(F)(F)F conformer 1, 0.00 kcal/mol
O 2.112 0.742 -1.281
N 0.952 0.675 -1.661
O 0.477 1.245 -2.625
C 0.027 -0.173 -0.878
N 0.605 -1.179 -0.030
C 0.087 0.035 0.581
C -1.153 -0.124 1.412
F -1.740 1.062 1.587
F -0.858 -0.613 2.615
F -2.036 -0.940 0.841
H -0.874 -0.388 -1.428
H 1.619 -1.119 -0.083
H 0.782 0.777 0.951

13
O=[N+]([O-])[C@H]1N[C@@H]1C(F)(F)F conformer 2, 2.21 kcal/mol
O 0.004 -1.770 1.995
N 0.775 -0.853 1.790
O 1.607 -0.416 2.570
C 0.709 -0.174 0.478
N 0.522 -1.058 -0.647
C -0.573 -0.187 -0.244
C -0.924 1.008 -1.079
F -1.575 1.920 -0.359
F 0.170 1.589 -1.588
F -1.705 0.662 -2.102
H 1.388 0.662 0.438
H 1.018 -0.687 -1.451
H -1.418 -0.695 0.199

## C/C=C/C(=O)CS(C)(=O)=O

| conformer | shape | ΔE (kcal/mol) |
| --- | --- | --- |
| 1 | C2-C3-C4-O5 -170°; C3-C4-C6-S7 -92°; C4-C6-S7-C8 -61° | 0.00 |
| 2 | C2-C3-C4-O5 170°; C3-C4-C6-S7 94°; C4-C6-S7-C8 63° | 0.00 |
| 3 | C2-C3-C4-O5 8°; C3-C4-C6-S7 -85°; C4-C6-S7-C8 -64° | 0.52 |
| 4 | C2-C3-C4-O5 -3°; C3-C4-C6-S7 -59°; C4-C6-S7-C8 -166° | 2.97 |

## CC(=O)Nc1ccc(C)o1

| conformer | shape | ΔE (kcal/mol) |
| --- | --- | --- |
| 1 | C1-C2-N4-C5 -179°; C2-N4-C5-C6 0° | 0.00 |
| 2 | C1-C2-N4-C5 -1°; C2-N4-C5-C6 1° | 2.13 |
| 3 | C1-C2-N4-C5 1°; C2-N4-C5-C6 180° | 3.44 |
| 4 | C1-C2-N4-C5 178°; C2-N4-C5-C6 -179° | 5.54 |

19
CC(=O)Nc1ccc(C)o1 conformer 1, 0.00 kcal/mol
C 1.758 -0.886 -3.136
C 1.601 -0.165 -1.821
O 2.422 0.625 -1.403
N 0.450 -0.454 -1.138
C 0.103 0.114 0.077
C 0.673 1.019 0.907
C -0.248 1.137 2.007
C -1.287 0.308 1.760
C -2.535 -0.033 2.479
O -1.082 -0.337 0.560
H 2.772 -1.272 -3.198
H 1.049 -1.700 -3.267
H 1.624 -0.167 -3.942
H -0.197 -1.122 -1.517
H 1.609 1.517 0.749
H -0.141 1.766 2.873
H -2.572 -1.093 2.726
H -2.584 0.538 3.403
H -3.414 0.204 1.880

19
CC(=O)Nc1ccc(C)o1 conformer 2, 2.13 kcal/mol
C 2.366 1.449 -1.299
C 2.682 0.446 -0.228
O 3.813 0.202 0.140
N 1.624 -0.216 0.351
C 0.262 -0.109 0.125
C -0.562 0.604 -0.685
C -1.892 0.172 -0.345
C -1.780 -0.755 0.630
C -2.742 -1.572 1.403
O -0.449 -0.938 0.929
H 1.730 2.240 -0.905
H 3.302 1.868 -1.650
H 1.841 0.972 -2.125
H 1.893 -0.876 1.064
H -0.290 1.333 -1.422
H -2.812 0.520 -0.781
H -2.557 -2.636 1.264
H -3.752 -1.350 1.067
H -2.677 -1.354 2.469

19
CC(=O)Nc1ccc(C)o1 conformer 3, 3.44 kcal/mol
C 1.006 2.283 -0.737
C 1.927 1.229 -1.284
O 2.913 1.498 -1.942
N 1.648 -0.099 -1.028
C 0.619 -0.727 -0.347
C 0.390 -2.046 -0.133
C -0.827 -2.101 0.629
C -1.238 -0.827 0.816
C -2.386 -0.194 1.503
O -0.345 0.036 0.213
H 0.947 2.219 0.347
H 1.404 3.246 -1.037
H -0.001 2.154 -1.125
H 2.327 -0.719 -1.439
H 0.999 -2.865 -0.471
H -1.329 -2.982 0.987
H -2.051 0.463 2.306
H -3.019 -0.966 1.932
H -2.984 0.398 0.810

19
CC(=O)Nc1ccc(C)o1 conformer 4, 5.54 kcal/mol
C -1.268 3.383 0.333
C -0.396 2.149 0.396
O 0.732 2.167 0.832
N -1.008 1.025 -0.117
C -0.494 -0.259 -0.253
C -1.068 -1.373 -0.775
C -0.076 -2.402 -0.640
C 1.005 -1.833 -0.056
C 2.339 -2.326 0.355
O 0.753 -0.503 0.188
H -2.331 3.152 0.376
H -1.001 4.033 1.160
H -1.064 3.910 -0.598
H -1.951 1.129 -0.445
H -2.054 -1.452 -1.195
H -0.161 -3.431 -0.941
H 3.132 -1.789 -0.163
H 2.421 -3.383 0.117
H 2.491 -2.197 1.426

## NC[C@H](O)[C@H](O)CC(F)F

| conformer | shape | ΔE (kcal/mol) |
| --- | --- | --- |
| 1 | H11-N1-C2-C3 -80°; N1-C2-C3-O4 -48°; C2-C3-O4-H16 33°; C2-C3-C5-O6 64°; C3-C5-O6-H18 48°; hydrogen bond O4-H···N1 2.07 Å; hydrogen bond O6-H···O4 2.21 Å | 0.00 |
| 2 | H11-N1-C2-C3 163°; N1-C2-C3-O4 -57°; C2-C3-O4-H16 42°; C2-C3-C5-O6 179°; C3-C5-O6-H18 -42°; hydrogen bond O4-H···N1 2.22 Å; hydrogen bond O6-H···O4 2.18 Å | 1.14 |
| 3 | H11-N1-C2-C3 -156°; N1-C2-C3-O4 53°; C2-C3-O4-H16 -37°; C2-C3-C5-O6 -55°; C3-C5-O6-H18 -170°; hydrogen bond O4-H···N1 2.15 Å | 1.39 |
| 4 | H11-N1-C2-C3 -168°; N1-C2-C3-O4 -178°; C2-C3-O4-H16 59°; C2-C3-C5-O6 -66°; C3-C5-O6-H18 44°; hydrogen bond O6-H···N1 1.93 Å | 2.43 |
| 5 | H11-N1-C2-C3 -80°; N1-C2-C3-O4 -49°; C2-C3-O4-H16 33°; C2-C3-C5-O6 63°; C3-C5-O6-H18 48°; hydrogen bond O4-H···N1 2.08 Å; hydrogen bond O6-H···O4 2.21 Å | 2.79 |